**Computed enthalpies of homolysis (isolated molecules, 298.15 K, some bonds left out, ±0.5 kcal/mol)**

c1ccc(Cc2cncs2)cc1

bond	radicals formed	enthalpy of homolysis (kcal/mol)
C-H	[c]1ncsc1Cc1ccccc1 + hydrogen atom, [H]	114.4
C-H	[c]1ccc(Cc2cncs2)cc1 + hydrogen atom, [H]	113.0
C-H	[c]1ccccc1Cc1cncs1 + hydrogen atom, [H]	112.7
C-H	[c]1cccc(Cc2cncs2)c1 + hydrogen atom, [H]	112.7
C-H	[c]1ncc(Cc2ccccc2)s1 + hydrogen atom, [H]	111.0
C-C	benzyl radical, [CH2]c1ccccc1 + [c]1cncs1	96.8
C-C	phenyl radical, [c]1ccccc1 + [CH2]c1cncs1	89.0
C-H	[CH](c1ccccc1)c1cncs1 + hydrogen atom, [H]	79.7

CN(C)CNS(=O)(=O)Cn1nnnc1CO

bond	radicals formed	enthalpy of homolysis (kcal/mol)
C-C	CN(C)CNS(=O)(=O)Cn1[c]nnn1 + [CH2]O	112.9
O-H	CN(C)CNS(=O)(=O)Cn1nnnc1C[O] + hydrogen atom, [H]	107.7
N-H	CN(C)C[N]S(=O)(=O)Cn1nnnc1CO + hydrogen atom, [H]	106.1
C-N	[CH2]S(=O)(=O)NCN(C)C + OCC1=NN=N[N]1	100.4
C-H	CN(C)CNS(=O)(=O)[CH]n1nnnc1CO + hydrogen atom, [H]	98.9
C-H	[CH2]N(C)CNS(=O)(=O)Cn1nnnc1CO + hydrogen atom, [H]	93.0
C-H	CN(C)[CH]NS(=O)(=O)Cn1nnnc1CO + hydrogen atom, [H]	91.3
C-N	[CH2]N(C)C + [NH]S(=O)(=O)Cn1nnnc1CO	88.9
C-O	[CH2]c1nnnn1CS(=O)(=O)NCN(C)C + hydroxyl radical, [OH]	86.8
C-H	CN(C)CNS(=O)(=O)Cn1nnnc1[CH]O + hydrogen atom, [H]	86.5
C-N	methyl radical, [CH3] + C[N]CNS(=O)(=O)Cn1nnnc1CO	81.8
N-S	CN(C)C[NH] + O=[S](=O)Cn1nnnc1CO	79.7
C-N	C[N]C + [CH2]NS(=O)(=O)Cn1nnnc1CO	79.4
C-S	CN(C)CN[S](=O)=O + [CH2]n1nnnc1CO	70.1

NCNC(=O)OCO

bond	radicals formed	enthalpy of homolysis (kcal/mol)
N-H	NC[N]C(=O)OCO + hydrogen atom, [H]	109.8
O-H	NCNC(=O)OC[O] + hydrogen atom, [H]	107.6
C-N	[NH]CN + O=[C]OCO	104.0
N-H	[NH]CNC(=O)OCO + hydrogen atom, [H]	102.4
C-O	[CH2]OC(=O)NCN + hydroxyl radical, [OH]	101.3
C-O	NCN[C]=O + [O]CO	99.4
C-H	NCNC(=O)O[CH]O + hydrogen atom, [H]	99.2
C-O	NCNC([O])=O + [CH2]O	94.3
C-H	N[CH]NC(=O)OCO + hydrogen atom, [H]	94.3
C-N	[CH2]N + [NH]C(=O)OCO	94.1
C-N	amino radical, [NH2] + [CH2]NC(=O)OCO	83.7

COCC1CN1

bond	radicals formed	enthalpy of homolysis (kcal/mol)
C-H	COCC1[CH]N1 + hydrogen atom, [H]	105.0
C-H	COC[C]1CN1 + hydrogen atom, [H]	103.6
C-H	[CH2]OCC1CN1 + hydrogen atom, [H]	96.5
N-H	COCC1C[N]1 + hydrogen atom, [H]	94.7
C-C	[CH2]OC + [CH]1CN1	93.1
C-H	CO[CH]C1CN1 + hydrogen atom, [H]	92.8
C-O	methyl radical, [CH3] + [O]CC1CN1	83.2
C-O	methoxy radical, C[O] + [CH2]C1CN1	82.5

CN(COC(F)(F)F)N=O

bond	radicals formed	enthalpy of homolysis (kcal/mol)
C-F	CN(CO[C](F)F)N=O + fluorine atom, [F]	127.7
C-O	CN(C[O])N=O + F[C](F)F	103.1
C-H	CN([CH]OC(F)(F)F)N=O + hydrogen atom, [H]	96.5
C-O	[CH2]N(C)N=O + [O]C(F)(F)F	88.1
C-N	methyl radical, [CH3] + O=N[N]COC(F)(F)F	71.6
C-N	C[N]N=O + [CH2]OC(F)(F)F	70.3
N-N	C[N]COC(F)(F)F + [N]=O	45.8

SC1COC(Cc2ccccc2)C1

bond	radicals formed	enthalpy of homolysis (kcal/mol)
C-H	SC1COC(Cc2cc[c]cc2)C1 + hydrogen atom, [H]	112.9
C-H	SC1COC(Cc2c[c]ccc2)C1 + hydrogen atom, [H]	112.6
C-H	SC1COC(Cc2[c]cccc2)C1 + hydrogen atom, [H]	112.2
C-C	[CH2]C1CC(S)CO1 + phenyl radical, [c]1ccccc1	105.4
C-H	SC1[CH]C(Cc2ccccc2)OC1 + hydrogen atom, [H]	96.5
C-H	S[C]1COC(Cc2ccccc2)C1 + hydrogen atom, [H]	93.9
C-H	SC1[CH]OC(Cc2ccccc2)C1 + hydrogen atom, [H]	93.7
C-H	SC1CO[C](Cc2ccccc2)C1 + hydrogen atom, [H]	92.3
C-H	SC1COC([CH]c2ccccc2)C1 + hydrogen atom, [H]	92.0
S-H	[S]C1COC(Cc2ccccc2)C1 + hydrogen atom, [H]	87.8
C-C	SC1C[CH]OC1 + benzyl radical, [CH2]c1ccccc1	75.2
C-S	sulfanyl radical, [SH] + [CH]1COC(Cc2ccccc2)C1	73.7